# Geometry and vibrations (calculated, isolated molecules, Å, at the energy minimum)

## CCc1cnc(NC(=O)[C@@H]2c3nc(Br)ncc3C[C@H]2O)cn1, C14H14BrN5O2

Harmonic vibrations (cm^-1): 22, 27, 34, 50, 59, 67, 99, 122, 132, 147, 184, 204, 231, 240, 288, 306, 320, 329, 348, 396, 418, 425, 430, 440, 493, 514, 522, 546, 575, 598, 635, 650, 684, 699, 750, 775, 789, 798, 807, 837, 849, 885, 901, 931, 943, 965, 970, 993, 1016, 1041, 1048, 1073, 1079, 1096, 1130, 1139, 1170, 1193, 1200, 1219, 1233, 1254, 1258, 1270, 1278, 1293, 1301, 1308, 1329, 1340, 1362, 1370, 1390, 1407, 1411, 1441, 1457, 1490, 1491, 1505, 1508, 1521, 1572, 1596, 1605, 1630, 1638, 1726, 3000, 3019, 3042, 3050, 3051, 3093, 3120, 3123, 3133, 3178, 3183, 3244, 3449, 3764
Zero-point energy: 725.3 kJ/mol
Entropy at 298.15 K (vibrations below 60 cm^-1 counted as 60): 608.9 J/(mol K)
Rotational constants (GHz): 0.283, 0.132, 0.091

36
CCc1cnc(NC(=O)[C@@H]2c3nc(Br)ncc3C[C@H]2O)cn1
C 3.8380 -0.0458 4.9540
C 3.6435 -1.1724 3.9426
C 2.6296 -0.8092 2.8999
C 1.3829 -1.4231 2.8268
N 0.4698 -1.0884 1.9181
C 0.8044 -0.1257 1.0669
N -0.2018 0.1724 0.1401
C -0.1460 1.0486 -0.8898
O 0.8182 1.7488 -1.1659
C -1.4019 1.1675 -1.7310
C -2.3478 0.0087 -1.8629
N -2.6663 -0.8526 -0.9038
C -3.5417 -1.7860 -1.2805
Br -4.0166 -3.0330 0.0475
N -4.1074 -1.9432 -2.4619
C -3.7668 -1.0560 -3.4112
C -2.8725 -0.0365 -3.1536
C -2.3131 1.0793 -3.9884
C -1.0506 1.4585 -3.2063
O -0.6845 2.7875 -3.4463
C 2.0521 0.5089 1.1207
N 2.9507 0.1616 2.0369
H 2.9136 0.1515 5.4964
H 4.1327 0.8679 4.4418
H 4.6101 -0.3022 5.6772
H 4.5894 -1.3818 3.4425
H 3.3298 -2.0864 4.4482
H 1.1111 -2.2096 3.5190
H -1.0466 -0.3856 0.2366
H -1.9577 2.0306 -1.3448
H -4.2292 -1.1956 -4.3798
H -2.1015 0.7993 -5.0176
H -2.9916 1.9353 -3.9985
H -0.2407 0.7761 -3.4901
H 0.0982 2.9438 -2.9045
H 2.3104 1.2868 0.4217

## C=C(CO/C=C/CC)N(C)C, C9H17NO

Harmonic vibrations (cm^-1): 32, 57, 64, 112, 132, 144, 185, 230, 238, 261, 273, 299, 344, 353, 430, 431, 470, 521, 608, 685, 730, 783, 789, 818, 828, 929, 960, 968, 994, 1026, 1047, 1055, 1086, 1096, 1126, 1161, 1175, 1221, 1235, 1270, 1288, 1289, 1314, 1356, 1378, 1385, 1413, 1435, 1445, 1459, 1487, 1491, 1494, 1499, 1505, 1510, 1513, 1527, 1534, 1676, 1706, 2974, 2995, 3019, 3026, 3036, 3069, 3076, 3086, 3096, 3112, 3118, 3133, 3157, 3178, 3178, 3188, 3268
Zero-point energy: 655.4 kJ/mol
Entropy at 298.15 K (vibrations below 60 cm^-1 counted as 60): 474.7 J/(mol K)
Rotational constants (GHz): 2.598, 0.419, 0.390

28
C=C(CO/C=C/CC)N(C)C
C 1.0399 -2.9285 0.7708
C 0.8075 -1.6266 1.0143
C 0.5001 -0.7161 -0.1376
O -0.9037 -0.4875 -0.1897
C -1.3243 0.3475 -1.1730
C -0.5902 0.9607 -2.1050
C -1.2051 1.8692 -3.1263
C -0.6413 3.2858 -3.0575
N 0.9102 -1.0252 2.2660
C -0.0378 0.0281 2.5943
C 1.1631 -1.9183 3.3734
H 1.0275 -3.2827 -0.2480
H 1.2481 -3.6467 1.5469
H 0.8257 -1.1831 -1.0685
H 1.0220 0.2394 -0.0280
H -2.3982 0.4725 -1.1269
H 0.4834 0.8282 -2.1439
H -1.0318 1.4665 -4.1272
H -2.2871 1.8932 -2.9836
H 0.4374 3.2796 -3.2151
H -1.0873 3.9252 -3.8183
H -0.8324 3.7290 -2.0808
H -0.1053 0.7515 1.7885
H -1.0440 -0.3635 2.7823
H 0.3125 0.5406 3.4879
H 2.0757 -2.4833 3.1937
H 1.2941 -1.3275 4.2769
H 0.3412 -2.6283 3.5346